Relaxed molecules: calculated positions (pm); atoms in the order of the SMILES, hydrogens last

# Br[C@H](CCc1ccccc1)Oc1ccccc1

Aromatic bonds: C5:C6, C5:C10, C6:C7, C7:C8, C8:C9, C9:C10, C12:C13, C12:C17, C13:C14, C14:C15, C15:C16, C16:C17

Positions:
Br1 -286.2 -172.9 153.7
C2 -172.0 -41.2 59.3
C3 -239.2 93.8 64.1
C4 -154.5 201.5 -5.2
C5 -15.9 211.9 52.6
C6 6.4 281.6 171.6
C7 133.1 286.8 228.3
C8 239.7 221.8 166.9
C9 218.7 152.2 48.5
C10 91.8 147.4 -8.2
O11 -154.0 -77.0 -73.0
C12 -58.7 -170.9 -104.5
C13 -32.2 -183.8 -240.6
C14 63.6 -274.3 -283.6
C15 133.0 -352.3 -191.4
C16 105.1 -339.0 -56.2
C17 8.9 -248.6 -11.3
H18 -78.3 -43.2 114.5
H19 -336.8 86.2 16.3
H20 -255.0 119.5 168.9
H21 -206.3 297.0 5.1
H22 -148.3 178.9 -111.6
H23 -76.2 332.7 219.5
H24 148.8 341.8 320.0
H25 338.4 225.8 210.9
H26 301.0 101.5 0.0
H27 76.0 92.9 -100.4
H28 -87.2 -122.3 -310.4
H29 84.0 -283.9 -389.3
H30 207.6 -422.9 -225.0
H31 157.6 -399.7 16.1
H32 -13.2 -241.9 94.1

# CO/C(CCCO)=N/CC#N

Double bond: C3=N8
Triple bond: C10#N11

Positions:
C1 -97.4 -69.2 281.3
O2 -44.4 31.0 194.5
C3 -62.3 10.5 62.9
C4 -0.2 122.1 -16.1
C5 152.5 119.8 -5.7
C6 213.4 -8.4 -59.6
O7 177.9 -33.0 -195.3
N8 -122.9 -93.9 22.8
C9 -138.6 -113.7 -120.7
C10 -238.5 -22.5 -178.3
N11 -315.6 51.6 -222.2
H12 -76.1 -34.4 381.7
H13 -204.5 -80.1 265.8
H14 -49.5 -165.0 262.6
H15 -30.4 115.8 -120.3
H16 -38.2 216.0 23.9
H17 192.8 205.2 -60.7
H18 182.6 131.6 98.5
H19 175.9 -94.3 -4.1
H20 322.0 -6.3 -48.0
H21 219.7 33.7 -250.1
H22 -173.4 -215.4 -137.1
H23 -45.1 -101.0 -175.7